Computed deprotonation enthalpies (isolated molecules, 298.15 K, ±2 kJ/mol)

**CC(C)CNC(=O)OCCl**

ion formed	atom	deprotonation enthalpy (kJ/mol)
CC(C)C[N-]C(=O)OCCl	N	1466.3

**CC(C)CNC(=O)OCF**

ion formed	atom	deprotonation enthalpy (kJ/mol)
CC(C)C[N-]C(=O)OCF	N	1475.1